Calculated conformers (isolated molecules, atoms numbered as in the SMILES, hydrogens last, ±0.1 kcal/mol)

C=CC/C=C(\C)C1CCC1

conformer: shape | relative energy (kcal/mol)
1: C1-C2-C3-C4 8°; C2-C3-C4-C5 -94°; C4-C5-C7-C8 13° | 0.00
2: C1-C2-C3-C4 122°; C2-C3-C4-C5 -119°; C4-C5-C7-C8 -120° | 0.52
3: C1-C2-C3-C4 116°; C2-C3-C4-C5 107°; C4-C5-C7-C8 133° | 0.85
4: C1-C2-C3-C4 -122°; C2-C3-C4-C5 98°; C4-C5-C7-C8 -118° | 1.20
5: C1-C2-C3-C4 9°; C2-C3-C4-C5 -95°; C4-C5-C7-C8 -131° | 1.66

C=C[C@@H](S)C[C@H](C=C)c1ccco1

1: C1-C2-C3-S4 119°; C2-C3-S4-H18 -54°; C2-C3-C5-C6 64°; C3-C5-C6-C7 -180°; C5-C6-C7-C8 113° | 0.00
2: C1-C2-C3-S4 -122°; C2-C3-S4-H18 58°; C2-C3-C5-C6 174°; C3-C5-C6-C7 -62°; C5-C6-C7-C8 117° | 0.69
3: C1-C2-C3-S4 121°; C2-C3-S4-H18 -54°; C2-C3-C5-C6 68°; C3-C5-C6-C7 -174°; C5-C6-C7-C8 -4° | 0.99
4: C1-C2-C3-S4 119°; C2-C3-S4-H18 65°; C2-C3-C5-C6 66°; C3-C5-C6-C7 -172°; C5-C6-C7-C8 -6° | 1.76
5: C1-C2-C3-S4 120°; C2-C3-S4-H18 -55°; C2-C3-C5-C6 -72°; C3-C5-C6-C7 -177°; C5-C6-C7-C8 114° | 1.97